**Reaction energies (computed, gas phase, 298.15 K, ±0.7 kcal/mol)**

reaction	ΔH (kcal/mol)
CC(=O)NNC(C(=O)O)c1ccc(C#N)cc1 + methanol, CO → COC(=O)C(NNC(C)=O)c1ccc(C#N)cc1 + water, O	-5.4
CC(=O)NNC(C(=O)O)c1ccc(C#N)cc1 + methylamine, CN → CNC(=O)C(NNC(C)=O)c1ccc(C#N)cc1 + water, O	-8.7
CC(=O)NNC(C(=O)O)c1ccc(N)cc1 + chlorine, ClCl → Nc1ccc(C(NNC(=O)CCl)C(=O)O)cc1 + hydrogen chloride, Cl	-25.1
CC(=O)NNC(C(=O)O)c1ccc(N)cc1 + water, O → acetic acid, CC(=O)O + NNC(C(=O)O)c1ccc(N)cc1	6.6
CC(=O)OC(N)C(=O)O + methylamine, CN → CNC(=O)C(N)OC(C)=O + water, O	-10.9
CC(=O)OC(N)C(=O)O + water, O → acetic acid, CC(=O)O + NC(O)C(=O)O	0.0
CC(=O)OC(NCl)C(=O)O + chlorine, ClCl → O=C(CCl)OC(NCl)C(=O)O + hydrogen chloride, Cl	-21.6
CC(=O)OC(NCl)C(=O)O + methanol, CO → COC(=O)C(NCl)OC(C)=O + water, O	-5.9
CC(=O)OC(NOc1ccccc1)C(=O)O + methane, C → CC(=O)OC(C)NOc1ccccc1 + formic acid, O=CO	0.2
CC(=O)OC(NOc1ccccc1)C(=O)O + chlorine, ClCl → CC(=O)OC(NOc1ccc(Cl)cc1)C(=O)O + hydrogen chloride, Cl	-28.8
CC(C)(C)C(N)C(=O)O + methylamine, CN → CNC(=O)C(N)C(C)(C)C + water, O	-8.0
CC(C)(C)C(N)C(=O)O + chlorine, ClCl → CC(C)(C)C(N)(Cl)C(=O)O + hydrogen chloride, Cl	-30.0
CC(C)C(N)C(=O)O → CC(C)CN + carbon dioxide, O=C=O	-4.6
CC(C)C(N)C(=O)O + methylamine, CN → CNC(=O)C(N)C(C)C + water, O	-8.6
CC(C)NC(C(=O)O)C(F)F + methylamine, CN → CNC(=O)C(NC(C)C)C(F)F + water, O	-9.5
CC(C)NC(C(=O)O)C(F)F + chlorine, ClCl → CC(C)(Cl)NC(C(=O)O)C(F)F + hydrogen chloride, Cl	-34.0